Bonds broken and formed, calculated (isolated molecules, 298.15 K, bond dissociation enthalpies in kcal/mol, from a machine-learned potential, ±0.5 kcal/mol):

C=CC1CCC=C1OC(C)=O + N -> CN + C=CC1CCC=C1OC=O; broken C-C in C=CC1CCC=C1OC(C)=O 94.2, N-H in N 107.2; formed C-N in CN 84.2, C-H in C=CC1CCC=C1OC=O 98.5; ΔH 201.4 - 182.7 = 18.7 kcal/mol